Conformers (computed, isolated molecules, atoms numbered as in the SMILES, hydrogens last, ±0.004 eV):

NS(=O)(=O)Cc1ccc(F)cc1

conformer	shape	energy above the lowest (eV)
1	H13-N1-S2-O3 -12°; N1-S2-C5-C6 -60°; S2-C5-C6-C7 -79°	0.000
2	H13-N1-S2-O3 -130°; N1-S2-C5-C6 180°; S2-C5-C6-C7 -89°	0.029
3	H13-N1-S2-O3 179°; N1-S2-C5-C6 -54°; S2-C5-C6-C7 108°	0.034

C#CCNS(=O)(=O)CC#N

conformer	shape	energy above the lowest (eV)
1	C2-C3-N4-S5 82°; C3-N4-S5-O6 41°; N4-S5-C8-C9 -56°	0.000
2	C2-C3-N4-S5 -178°; C3-N4-S5-O6 11°; N4-S5-C8-C9 56°	0.075
3	C2-C3-N4-S5 -96°; C3-N4-S5-O6 147°; N4-S5-C8-C9 54°	0.076
4	C2-C3-N4-S5 -171°; C3-N4-S5-O6 -6°; N4-S5-C8-C9 59°	0.123

16
C#CCNS(=O)(=O)CC#N conformer 1, 0.000 eV
C -2.5627 0.4749 0.4700
C -1.7649 -0.4254 0.5348
C -0.7719 -1.5037 0.5663
N 0.3400 -1.3115 -0.3618
S 1.5928 -0.3636 0.0405
O 1.8984 -0.6156 1.4076
O 2.5497 -0.4861 -1.0018
C 0.9968 1.3343 0.0030
C 0.4198 1.6634 -1.2904
N -0.0598 1.8827 -2.3187
H -3.2744 1.2610 0.4081
H -1.2473 -2.4504 0.3178
H -0.3458 -1.6027 1.5624
H 0.1096 -1.2600 -1.3448
H 1.8652 1.9553 0.2166
H 0.2545 1.4473 0.7903

16
C#CCNS(=O)(=O)CC#N conformer 2, 0.075 eV
C 1.3946 1.9368 -2.7064
C 0.8377 1.6592 -1.6761
C 0.1351 1.3113 -0.4464
N -0.4529 -0.0300 -0.5982
S -1.3310 -0.6593 0.6160
O -1.5961 0.3503 1.5843
O -2.3581 -1.4588 0.0379
C -0.1943 -1.8175 1.3780
C 1.0381 -1.1592 1.7833
N 2.0104 -0.6080 2.0762
H 1.8967 2.1883 -3.6074
H 0.8331 1.2891 0.3881
H -0.6302 2.0552 -0.2275
H -0.8712 -0.2250 -1.4965
H 0.0060 -2.6042 0.6548
H -0.7176 -2.2283 2.2398

16
C#CCNS(=O)(=O)CC#N conformer 3, 0.076 eV
C 1.5258 3.2598 -0.1952
C 0.9719 2.2919 0.2587
C 0.3371 1.0960 0.8102
N 0.7620 -0.1311 0.1302
S -0.1264 -0.7770 -1.0659
O 0.7737 -1.3748 -1.9933
O -1.1466 0.1341 -1.4581
C -0.9569 -2.1451 -0.2515
C -1.6738 -1.6876 0.9287
N -2.2071 -1.2876 1.8727
H 1.9991 4.1197 -0.5999
H -0.7441 1.1694 0.7217
H 0.5745 0.9996 1.8680
H 1.7496 -0.2215 -0.0576
H -1.6395 -2.5685 -0.9861
H -0.1994 -2.8772 0.0174

16
C#CCNS(=O)(=O)CC#N conformer 4, 0.123 eV
C 3.0671 0.9911 1.5868
C 2.3692 0.3047 0.8869
C 1.5239 -0.5025 0.0133
N 0.3756 0.2967 -0.4250
S -0.8427 -0.3979 -1.2354
O -0.4896 -1.7484 -1.5239
O -1.2873 0.5142 -2.2316
C -2.1465 -0.5148 -0.0096
C -2.5106 0.7892 0.5213
N -2.7812 1.8270 0.9506
H 3.6826 1.5908 2.2105
H 1.1535 -1.3728 0.5512
H 2.1037 -0.8663 -0.8349
H 0.5666 1.2396 -0.7289
H -2.9903 -0.9809 -0.5158
H -1.7940 -1.1697 0.7845

C#CCNS(=O)(=O)CC(=O)OC

conformer	shape	energy above the lowest (eV)
1	C2-C3-N4-S5 -80°; C3-N4-S5-O6 -36°; N4-S5-C8-C9 64°; S5-C8-C9-O10 -48°; C8-C9-O11-C12 -180°; hydrogen bond N4-H···O10 2.25 Å	0.000
2	C2-C3-N4-S5 82°; C3-N4-S5-O6 171°; N4-S5-C8-C9 -74°; S5-C8-C9-O10 -129°; C8-C9-O11-C12 -179°	0.066
3	C2-C3-N4-S5 170°; C3-N4-S5-O6 -179°; N4-S5-C8-C9 62°; S5-C8-C9-O10 -61°; C8-C9-O11-C12 -178°	0.076
4	C2-C3-N4-S5 -172°; C3-N4-S5-O6 178°; N4-S5-C8-C9 -63°; S5-C8-C9-O10 58°; C8-C9-O11-C12 178°	0.077

C#CCNS(=O)(=O)CC(C)(C)C

conformer	shape	energy above the lowest (eV)
1	C2-C3-N4-S5 89°; C3-N4-S5-O6 173°; N4-S5-C8-C9 -80°; S5-C8-C9-C10 167°	0.000
2	C2-C3-N4-S5 -88°; C3-N4-S5-O6 -174°; N4-S5-C8-C9 177°; S5-C8-C9-C10 176°	0.019
3	C2-C3-N4-S5 179°; C3-N4-S5-O6 18°; N4-S5-C8-C9 170°; S5-C8-C9-C10 -75°	0.057
4	C2-C3-N4-S5 175°; C3-N4-S5-O6 148°; N4-S5-C8-C9 -79°; S5-C8-C9-C10 50°	0.077

C#CCNS(=O)(=O)CC(C)=O

conformer	shape	energy above the lowest (eV)
1	C2-C3-N4-S5 80°; C3-N4-S5-O6 168°; N4-S5-C8-C9 -68°; S5-C8-C9-C10 -108°	0.000
2	C2-C3-N4-S5 -167°; C3-N4-S5-O6 -180°; N4-S5-C8-C9 -63°; S5-C8-C9-C10 -101°	0.046
3	C2-C3-N4-S5 146°; C3-N4-S5-O6 -32°; N4-S5-C8-C9 -66°; S5-C8-C9-C10 -93°	0.091
4	C2-C3-N4-S5 164°; C3-N4-S5-O6 -15°; N4-S5-C8-C9 -70°; S5-C8-C9-C10 -95°	0.107

C#CCNS(=O)(=O)CCO

conformer	shape	energy above the lowest (eV)
1	C2-C3-N4-S5 178°; C3-N4-S5-O6 18°; N4-S5-C8-C9 -70°; S5-C8-C9-O10 -73°; C8-C9-O10-H19 59°; hydrogen bond O10-H···O7 2.07 Å	0.000
2	C2-C3-N4-S5 175°; C3-N4-S5-O6 18°; N4-S5-C8-C9 167°; S5-C8-C9-O10 -76°; C8-C9-O10-H19 60°; hydrogen bond O10-H···O6 2.09 Å	0.018
3	C2-C3-N4-S5 -180°; C3-N4-S5-O6 24°; N4-S5-C8-C9 -57°; S5-C8-C9-O10 79°; C8-C9-O10-H19 -60°	0.021
4	C2-C3-N4-S5 174°; C3-N4-S5-O6 -175°; N4-S5-C8-C9 72°; S5-C8-C9-O10 -65°; C8-C9-O10-H19 176°; hydrogen bond N4-H···O10 2.28 Å	0.034
5	C2-C3-N4-S5 -89°; C3-N4-S5-O6 14°; N4-S5-C8-C9 169°; S5-C8-C9-O10 -76°; C8-C9-O10-H19 59°; hydrogen bond O10-H···O6 2.09 Å	0.036

19
C#CCNS(=O)(=O)CCO conformer 1, 0.000 eV
C 2.5319 2.5777 -1.7987
C 1.9399 2.1357 -0.8482
C 1.1900 1.6159 0.2912
N 0.0004 0.9062 -0.1927
S -0.9651 0.1830 0.9209
O -0.6879 0.7154 2.2162
O -2.2883 0.2277 0.3677
C -0.4121 -1.4970 0.8896
C -0.7925 -2.2081 -0.4027
O -2.1666 -2.5025 -0.4709
H 3.0602 2.9645 -2.6346
H 0.9276 2.4274 0.9705
H 1.8074 0.9134 0.8496
H -0.5599 1.4274 -0.8534
H 0.6671 -1.4694 1.0417
H -0.8813 -1.9754 1.7490
H -0.2690 -3.1615 -0.4354
H -0.4606 -1.6136 -1.2586
H -2.6412 -1.6669 -0.4009

19
C#CCNS(=O)(=O)CCO conformer 2, 0.018 eV
C -0.8476 3.9538 1.5449
C -0.8112 2.7579 1.4121
C -0.7944 1.3083 1.2414
N -0.8226 0.9807 -0.1886
S -0.6951 -0.5941 -0.6188
O -0.9912 -1.4250 0.5155
O -1.4257 -0.7435 -1.8357
C 1.0316 -0.7852 -0.9564
C 1.3920 -2.2652 -1.0616
O 1.4505 -2.8917 0.1978
H -0.8735 5.0078 1.6701
H -1.6331 0.8590 1.7737
H 0.1189 0.8971 1.6695
H -1.5624 1.4267 -0.7138
H 1.5841 -0.3226 -0.1393
H 1.2192 -0.2460 -1.8830
H 0.6934 -2.7708 -1.7344
H 2.3871 -2.3427 -1.4937
H 0.5801 -2.8045 0.6004

19
C#CCNS(=O)(=O)CCO conformer 3, 0.021 eV
C 3.1129 1.9955 -0.9487
C 2.1708 1.7049 -0.2581
C 1.0112 1.3589 0.5572
N -0.0665 0.8610 -0.3149
S -1.4779 0.4162 0.4408
O -1.5913 1.0884 1.6965
O -2.4896 0.5428 -0.5589
C -1.2095 -1.3011 0.7744
C -0.8970 -2.1271 -0.4665
O 0.4397 -1.9833 -0.8921
H 3.9500 2.2482 -1.5510
H 1.2772 0.5647 1.2541
H 0.6853 2.2176 1.1440
H -0.3031 1.5066 -1.0603
H -2.1437 -1.6145 1.2427
H -0.4081 -1.3736 1.5089
H -1.6061 -1.8770 -1.2594
H -1.0270 -3.1777 -0.2159
H 0.5726 -1.0506 -1.0927

19
C#CCNS(=O)(=O)CCO conformer 4, 0.034 eV
C 1.6552 -2.1536 -2.9462
C 0.7899 -1.6012 -2.3175
C -0.2469 -0.9424 -1.5286
N 0.2393 0.3579 -1.0592
S -0.8200 1.3174 -0.2716
O -0.1519 2.5530 -0.0259
O -2.0491 1.2529 -0.9940
C -1.1170 0.5707 1.3206
C 0.0620 0.6906 2.2578
O 1.1365 -0.0696 1.7132
H 2.4127 -2.6365 -3.5116
H -1.1294 -0.7639 -2.1381
H -0.5313 -1.6009 -0.7019
H 1.1064 0.2983 -0.5379
H -1.9783 1.1046 1.7210
H -1.3998 -0.4689 1.1569
H -0.2253 0.3008 3.2366
H 0.3399 1.7404 2.3566
H 1.9072 0.0503 2.2698